Bond strengths, computed (gas phase, 298.15 K, ±2 kJ/mol):

N#CCCC(=N)OCCCO

| bond | radicals formed | bond dissociation enthalpy (kJ/mol) |
| --- | --- | --- |
| C-C | [CH2]C#N + [CH2]C(=N)OCCCO | 316 |
| C-O | N#CCCC(=N)[O] + [CH2]CCO | 356 |
| C-C | [CH2]COC(=N)CCC#N + [CH2]O | 378 |
| C-C | [CH2]OC(=N)CCC#N + [CH2]CO | 388 |
| C-H | N#C[CH]CC(=N)OCCCO + [H] (hydrogen atom) | 391 |
| C-C | [CH2]CC#N + N=[C]OCCCO | 394 |
| C-H | N#CCCC(=N)OCC[CH]O + [H] (hydrogen atom) | 400 |
| C-H | N#CC[CH]C(=N)OCCCO + [H] (hydrogen atom) | 404 |
| C-O | [CH2]CCOC(=N)CCC#N + [OH] (hydroxyl radical) | 405 |
| C-H | N#CCCC(=N)O[CH]CCO + [H] (hydrogen atom) | 410 |
| N-H | [N]=C(CCC#N)OCCCO + [H] (hydrogen atom) | 411 |
| C-H | N#CCCC(=N)OC[CH]CO + [H] (hydrogen atom) | 414 |
| C-O | N#CCC[C]=N + [O]CCCO | 415 |
| O-H | N#CCCC(=N)OCCC[O] + [H] (hydrogen atom) | 445 |
| C-C | [C]#N + [CH2]CC(=N)OCCCO | 501 |

N#CCOC(=N)CBr

| bond | radicals formed | bond dissociation enthalpy (kJ/mol) |
| --- | --- | --- |
| C-Br | [CH2]C(=N)OCC#N + [Br] (bromine atom) | 261 |
| C-O | [CH2]C#N + N=C([O])CBr | 295 |
| C-H | N#C[CH]OC(=N)CBr + [H] (hydrogen atom) | 379 |
| C-H | N#CCOC(=N)[CH]Br + [H] (hydrogen atom) | 388 |
| C-C | N#CCO[C]=N + [CH2]Br | 392 |
| C-O | N#CC[O] + N=[C]CBr | 421 |
| N-H | [N]=C(CBr)OCC#N + [H] (hydrogen atom) | 426 |
| C-C | [C]#N + [CH2]OC(=N)CBr | 481 |

N#CCOC(=N)CC(=O)O

| bond | radicals formed | bond dissociation enthalpy (kJ/mol) |
| --- | --- | --- |
| C-O | [CH2]C#N + N=C([O])CC(=O)O | 291 |
| C-C | [CH2]C(=N)OCC#N + O=[C]O | 358 |
| C-H | N#C[CH]OC(=N)CC(=O)O + [H] (hydrogen atom) | 378 |
| C-H | N#CCOC(=N)[CH]C(=O)O + [H] (hydrogen atom) | 381 |
| C-C | N#CCO[C]=N + [CH2]C(=O)O | 382 |
| C-O | N#CC[O] + N=[C]CC(=O)O | 421 |
| N-H | [N]=C(CC(=O)O)OCC#N + [H] (hydrogen atom) | 426 |
| C-O | N#CCOC(=N)C[C]=O + [OH] (hydroxyl radical) | 462 |
| O-H | N#CCOC(=N)CC([O])=O + [H] (hydrogen atom) | 470 |
| C-C | [C]#N + [CH2]OC(=N)CC(=O)O | 482 |

N#CCOC(=N)CC1CO1

| bond | radicals formed | bond dissociation enthalpy (kJ/mol) |
| --- | --- | --- |
| C-O | [CH2]C#N + N=C([O])CC1CO1 | 291 |
| C-H | N#C[CH]OC(=N)CC1CO1 + [H] (hydrogen atom) | 377 |
| C-C | [CH2]C(=N)OCC#N + [CH]1CO1 | 378 |
| C-H | N#CCOC(=N)[CH]C1CO1 + [H] (hydrogen atom) | 386 |
| C-C | N#CCO[C]=N + [CH2]C1CO1 | 394 |
| C-O | N#CC[O] + N=[C]CC1CO1 | 418 |
| N-H | [N]=C(CC1CO1)OCC#N + [H] (hydrogen atom) | 423 |
| C-H | N#CCOC(=N)C[C]1CO1 + [H] (hydrogen atom) | 431 |
| C-H | N#CCOC(=N)CC1[CH]O1 + [H] (hydrogen atom) | 436 |
| C-C | [C]#N + [CH2]OC(=N)CC1CO1 | 483 |